A relaxed molecule, calculated positions (Å). Atoms in the order of the SMILES, hydrogens last

# CO[C@@](O)(CN)COC(C)=O

Bonds of each atom but hydrogen, with their lengths:
C1: O2 1.420, H12 1.088, H13 1.085, H14 1.092
O2: C1 1.420, C3 1.418
C3: O2 1.418, O4 1.392, C5 1.524, C7 1.517
O4: C3 1.392, H15 0.970
C5: C3 1.524, N6 1.461, H16 1.086, H17 1.092
N6: C5 1.461, H18 1.011, H19 1.008
C7: C3 1.517, O8 1.429, H20 1.090, H21 1.088
O8: C7 1.429, C9 1.346
C9: O8 1.346, C10 1.501, O11 1.203
C10: C9 1.501, H22 1.084, H23 1.087, H24 1.088
O11: C9 1.203

Double bond: C9=O11

{"atoms": ["C", "O", "C", "O", "C", "N", "C", "O", "C", "C", "O", "H", "H", "H", "H", "H", "H", "H", "H", "H", "H", "H", "H", "H"],
 "positions": [[1.7, 1.975, 1.493], [1.055, 0.738, 1.76], [0.665, -0.005, 0.617], [1.728, -0.209, -0.258], [0.187, -1.338, 1.179], [1.362, -2.045, 1.682], [-0.422, 0.75, -0.124], [-0.954, -0.107, -1.136], [-1.881, 0.466, -1.926], [-2.361, -0.498, -2.971], [-2.256, 1.601, -1.792], [2.472, 1.856, 0.735], [2.151, 2.291, 2.428], [0.987, 2.738, 1.173], [2.21, -0.962, 0.119], [-0.248, -1.915, 0.368], [-0.579, -1.146, 1.933], [1.66, -1.642, 2.56], [1.16, -3.02, 1.838], [-1.212, 1.039, 0.569], [-0.014, 1.646, -0.587], [-3.134, -0.026, -3.567], [-2.748, -1.395, -2.494], [-1.526, -0.792, -3.603]]}